Calculated vibrations of C[S@@](=O)/C=C\[C@@H](C=O)[S@@](C)=O, C6H10O3S2 (gas phase, harmonic)

Frequencies (harmonic, cm-1): 54, 61, 78, 105, 113, 139, 196, 207, 219, 228, 272, 295, 304, 332, 359, 400, 484, 522, 596, 696, 702, 733, 746, 781, 945, 949, 964, 966, 983, 997, 1012, 1094, 1116, 1121, 1180, 1221, 1305, 1326, 1336, 1383, 1419, 1454, 1462, 1472, 1472, 1656, 1766, 2973, 3048, 3050, 3075, 3151, 3154, 3161, 3162, 3176, 3181
Zero-point energy: 97.7 kcal/mol
Entropy at 298.15 K (vibrations below 60 cm^-1 counted as 60): 482.4 J/(mol K)
Rotational constants (GHz): 1.367, 0.560, 0.454